Bonds broken and formed, computed (isolated molecules, 298.15 K, bond dissociation enthalpies in kJ/mol, machine-learned potential, ±1.9 kJ/mol):

CCOC(=O)CCl + Cl -> CCOC(=O)C(Cl)Cl + [H][H]: ΔH 84.9 kJ/mol
  broken: C-H in CCOC(=O)CCl 383.1, Cl-H in Cl 431.1
  formed: C-Cl in CCOC(=O)C(Cl)Cl 293.9, H-H in [H][H] 435.4